Isomers, calculated (isolated molecules, 298.15 K, ±1.5 kJ/mol)

**C14H30N4OS**

isomer,ΔH relative to the lowest isomer listed (kJ/mol)
CN[C@H]1C[C@H](CC(C)C)N[C@H]2CC[C@](O)(S)C[C@]12NN,26.5
CN[C@H]1C[C@H](CC(C)C)N[C@H]2CC[C@@](O)(S)C[C@]12NN,20.8
CN[C@H]1C[C@H](CC(C)C)N[C@H]2CC[C@](O)(S)C[C@@]12NN,18.2
CN[C@H]1C[C@H](CC(C)C)N[C@H]2CC[C@@](O)(S)C[C@@]12NN,0.0

**C7H7F5**

isomer,ΔH relative to the lowest isomer listed (kJ/mol)
FC(F)/C=C(\C1CC1)C(F)(F)F,115.0
FC(F)[C@H]1CCC=C1C(F)(F)F,0.0

**C11H15N5O4S**

isomer,ΔH relative to the lowest isomer listed (kJ/mol)
CC(C)(C)[C@](O)([C@@H](O)c1nc(C(=O)O)cs1)n1cnnn1,13.9
CC(C)(C)[C@](O)([C@H](O)c1nc(C(=O)O)cs1)n1cnnn1,0.0

**C6H14BrNO**

isomer,ΔH relative to the lowest isomer listed (kJ/mol)
COC[C@H](Br)CN(C)C,144.8
CO[C@H](Br)CCN(C)C,121.2
COCC[C@H](Br)N(C)C,109.5
COCCC[C@H](Br)CN,93.9
CN(C)CC[C@H](Br)CO,84.8
NCCC[C@H](Br)CCO,53.8
CC(C)(C)[C@](N)(O)CBr,0.0